## Reaction energies (computed, isolated molecules, 298.15 K, ±1.8 kJ/mol)

reaction                                     reaction enthalpy (kJ/mol)  Gibbs energy of reaction (kJ/mol)
OC=CS + 1,3-butadiene, C=CC=C = OC1CC=CCC1S  -156                        -93
OC=CS + bromine, BrBr = OC(Br)C(S)Br         -96                         -49
OC=CS + hydrogen chloride, Cl = OC(Cl)CS     -58                         -13
OC=CS + hydrogen, [H][H] = OCCS              -98                         -62